**Conformers (computed, isolated molecules, atoms numbered as in the SMILES, hydrogens last, machine-learned potential, ±0.1 kcal/mol)**

OC/C=C/C=C/Cl

conformer: shape | ΔE (kcal/mol)
- 1: H8-O1-C2-C3 56°; O1-C2-C3-C4 -121°; C3-C4-C5-C6 180° | 0.00
- 2: H8-O1-C2-C3 -65°; O1-C2-C3-C4 -7°; C3-C4-C5-C6 179° | 0.27
- 3: H8-O1-C2-C3 -179°; O1-C2-C3-C4 0°; C3-C4-C5-C6 -180° | 0.47
- 4: H8-O1-C2-C3 170°; O1-C2-C3-C4 125°; C3-C4-C5-C6 -180° | 1.11
- 5: H8-O1-C2-C3 64°; O1-C2-C3-C4 114°; C3-C4-C5-C6 180° | 1.38

OC/C=C/C=C\Cl

- 1: H8-O1-C2-C3 -58°; O1-C2-C3-C4 121°; C3-C4-C5-C6 180° | 0.00
- 2: H8-O1-C2-C3 179°; O1-C2-C3-C4 0°; C3-C4-C5-C6 -180° | 0.85
- 3: H8-O1-C2-C3 -172°; O1-C2-C3-C4 -127°; C3-C4-C5-C6 179° | 1.13
- 4: H8-O1-C2-C3 -66°; O1-C2-C3-C4 -117°; C3-C4-C5-C6 180° | 1.50
- 5: H8-O1-C2-C3 64°; O1-C2-C3-C4 7°; C3-C4-C5-C6 24° | 3.78

OC/C=C/C=C\OC(F)(F)F

- 1: H12-O1-C2-C3 -58°; O1-C2-C3-C4 121°; C3-C4-C5-C6 -180°; C5-C6-O7-C8 178°; C6-O7-C8-F9 60° | 0.00
- 2: H12-O1-C2-C3 63°; O1-C2-C3-C4 6°; C3-C4-C5-C6 -179°; C5-C6-O7-C8 172°; C6-O7-C8-F9 -60° | 0.41
- 3: H12-O1-C2-C3 179°; O1-C2-C3-C4 0°; C3-C4-C5-C6 180°; C5-C6-O7-C8 -179°; C6-O7-C8-F9 -60° | 0.81
- 4: H12-O1-C2-C3 172°; O1-C2-C3-C4 127°; C3-C4-C5-C6 -179°; C5-C6-O7-C8 -176°; C6-O7-C8-F9 -180° | 1.11
- 5: H12-O1-C2-C3 66°; O1-C2-C3-C4 115°; C3-C4-C5-C6 180°; C5-C6-O7-C8 -176°; C6-O7-C8-F9 180° | 1.50

OC/C=C/C=C/c1ccc(C(F)(F)F)cc1

- 1: H17-O1-C2-C3 -55°; O1-C2-C3-C4 121°; C3-C4-C5-C6 -179°; C5-C6-C7-C8 7°; C9-C10-C11-F12 -19° | 0.00
- 2: H17-O1-C2-C3 -65°; O1-C2-C3-C4 -7°; C3-C4-C5-C6 -180°; C5-C6-C7-C8 -168°; C9-C10-C11-F12 162° | 0.36
- 3: H17-O1-C2-C3 180°; O1-C2-C3-C4 0°; C3-C4-C5-C6 180°; C5-C6-C7-C8 -7°; C9-C10-C11-F12 21° | 0.56
- 4: H17-O1-C2-C3 -169°; O1-C2-C3-C4 -125°; C3-C4-C5-C6 180°; C5-C6-C7-C8 175°; C9-C10-C11-F12 14° | 1.05
- 5: H17-O1-C2-C3 64°; O1-C2-C3-C4 117°; C3-C4-C5-C6 180°; C5-C6-C7-C8 173°; C9-C10-C11-F12 75° | 1.41